## Conformers of CO[C@@H]1CCC[C@H]2CO[C@@H]3O[C@@H](S(C)(=O)=O)N[C@@H]3[C@@H]21, calculated (isolated molecules, atoms numbered as in the SMILES, hydrogens last, ±0.004 eV)

conformer,shape,energy above the lowest (eV)
1,C1-O2-C3-C4 -71°; O11-C12-S13-C14 -62°,0.000
2,C1-O2-C3-C4 -87°; O11-C12-S13-C14 -52°; hydrogen bond N17-H···O2 2.14 Å,0.052
3,C1-O2-C3-C4 -82°; O11-C12-S13-C14 174°; hydrogen bond N17-H···O2 2.20 Å,0.094
4,C1-O2-C3-C4 -68°; O11-C12-S13-C14 -61°,0.186